**Computed geometry (gas phase, Å, at the energy minimum)**

12
C5H4ClNS
H 0.375 -2.502 2.012
H 0.686 1.506 -2.036
C 0.419 -0.829 0.405
Cl -1.668 2.786 -1.112
N -1.374 0.767 0.509
C -0.747 -0.319 0.968
C -0.847 1.376 -0.534
H -1.203 -0.800 1.824
S 1.240 -2.256 1.024
C 0.953 -0.165 -0.700
C 0.311 0.961 -1.184
H 1.855 -0.524 -1.175
SMILES: Sc1ccc(Cl)nc1

28
C14H13N
H -1.782 0.426 2.031
H 2.552 4.168 -1.824
H -1.844 -2.759 4.295
H 1.306 2.806 -0.203
H 1.328 -0.488 -2.927
H 3.192 3.218 -4.018
H -3.720 -2.950 2.623
H -0.558 1.878 0.462
C 2.641 2.619 -3.307
H 2.580 0.883 -4.569
C -0.417 0.807 0.430
C -1.946 -1.985 3.549
C 0.443 0.237 -0.513
C -0.078 -1.862 0.241
C -3.060 -2.099 2.556
C 1.563 2.385 -1.165
H -1.656 -0.997 3.874
H -3.522 -1.187 2.207
C -1.111 -0.013 1.304
C 2.298 1.306 -3.615
H 0.079 -2.930 0.134
C 2.276 3.154 -2.078
N 0.596 -1.089 -0.607
C -1.638 -2.351 2.119
C 1.209 1.069 -1.469
H -1.376 -3.385 1.944
C -0.945 -1.394 1.229
C 1.592 0.534 -2.701
SMILES: c1ccc(-c2ccc(C3CC3)cn2)cc1

28
C14H13N
H -5.174 1.650 -0.647
H 1.702 -1.785 -2.083
H 5.743 -1.528 -0.692
H 0.860 1.708 0.527
C 0.132 0.935 0.321
C 4.696 -1.285 -0.577
C 2.927 -0.192 0.640
H -3.546 2.454 -0.505
H 4.086 -2.354 -2.336
H -3.465 1.868 1.935
C 3.764 -1.751 -1.498
C 4.273 -0.504 0.493
H -4.170 -0.512 0.089
C -3.604 0.385 0.289
N -1.753 -1.029 -0.243
H -0.175 -2.259 -0.695
C -4.222 1.693 -0.143
C -4.170 1.341 1.309
C 0.553 -0.323 -0.115
H -5.087 1.055 1.799
H -1.555 2.164 0.794
C -0.446 -1.259 -0.377
H 4.990 -0.145 1.218
C 2.418 -1.438 -1.351
C -2.143 0.182 0.172
H 2.601 0.395 1.489
C -1.219 1.190 0.465
C 1.982 -0.654 -0.279
SMILES: c1ccc(-c2ccc(C3CC3)nc2)cc1

18
C8H8BrN
C 0.275 -0.158 0.100
H -1.197 -2.672 -1.629
H -0.124 3.245 -0.419
H -1.306 2.495 1.673
H -2.074 1.127 0.746
H 0.948 1.624 1.120
C -0.683 -0.821 -0.674
C -0.537 2.248 -0.394
H 2.186 -0.436 1.066
N 0.615 -2.845 -0.676
Br 3.045 -3.186 0.562
C 1.505 -2.205 0.052
C -1.238 1.804 0.848
C -0.470 -2.140 -1.030
H -0.894 1.875 -1.342
H -1.585 -0.323 -0.999
C 0.129 1.249 0.523
C 1.404 -0.882 0.470
SMILES: Brc1cc(C2CC2)ccn1